**Geometry and vibrations, computed (gas phase, Å, at the energy minimum)**

CC/C(=C(\N)Cl)c1cnsn1, C6H8ClN3S

Frequencies (harmonic, cm-1): 40, 78, 102, 123, 152, 221, 258, 290, 322, 346, 394, 417, 487, 516, 535, 604, 654, 704, 720, 752, 811, 828, 872, 900, 920, 990, 1068, 1096, 1135, 1205, 1234, 1285, 1297, 1342, 1357, 1410, 1415, 1499, 1506, 1513, 1518, 1639, 1690, 3020, 3042, 3102, 3119, 3132, 3252, 3563, 3675
Zero-point energy: 88.8 kcal/mol
Entropy at 298.15 K (vibrations below 60 cm^-1 counted as 60): 438.3 J/(mol K)
Rotational constants (GHz): 1.254, 0.619, 0.434

19
CC/C(=C(\N)Cl)c1cnsn1 C6H8ClN3S
H 0.531 2.998 0.990
C 0.138 -2.121 -0.789
C -0.837 0.159 1.265
Cl -0.456 1.165 2.620
H -2.437 -0.491 2.310
C -0.207 0.231 0.077
N 1.782 0.796 -1.149
H 1.217 -1.987 -0.827
C 0.886 1.154 -0.232
C 1.130 2.474 0.266
C -0.560 -0.777 -0.993
N 2.184 3.067 -0.260
H -1.644 -0.916 -1.031
S 2.831 2.021 -1.326
H -2.232 -1.238 0.820
H -0.273 -0.364 -1.958
H -0.118 -2.552 0.179
N -1.786 -0.791 1.604
H -0.148 -2.828 -1.566

CC/C(=C\C(C)(C)[C@@H]1C[C@@](CCO)(C(C)C)CO1)c1ccccc1, C22H34O2

Frequencies (harmonic, cm-1): 17, 28, 30, 49, 54, 72, 86, 91, 99, 134, 165, 190, 197, 208, 215, 230, 234, 244, 251, 253, 261, 271, 284, 304, 308, 339, 359, 367, 382, 392, 412, 423, 426, 456, 480, 495, 516, 543, 570, 592, 618, 624, 649, 664, 682, 711, 748, 769, 778, 794, 816, 842, 858, 873, 882, 907, 914, 925, 932, 940, 957, 967, 971, 983, 988, 993, 1004, 1006, 1017, 1022, 1034, 1047, 1054, 1062, 1069, 1093, 1098, 1104, 1114, 1122, 1126, 1129, 1158, 1172, 1182, 1198, 1200, 1211, 1247, 1250, 1262, 1273, 1281, 1284, 1307, 1312, 1315, 1318, 1344, 1354, 1358, 1360, 1373, 1383, 1391, 1400, 1402, 1407, 1408, 1412, 1419, 1426, 1427, 1450, 1476, 1476, 1489, 1491, 1494, 1498, 1502, 1504, 1505, 1510, 1513, 1515, 1517, 1521, 1523, 1529, 1534, 1622, 1648, 1690, 2964, 2990, 2997, 3024, 3026, 3034, 3035, 3038, 3038, 3041, 3067, 3067, 3077, 3090, 3107, 3107, 3109, 3111, 3112, 3115, 3116, 3116, 3118, 3120, 3122, 3128, 3131, 3162, 3174, 3178, 3188, 3195, 3207, 3726
Zero-point energy: 326.8 kcal/mol
Entropy at 298.15 K (vibrations below 60 cm^-1 counted as 60): 694.6 J/(mol K)
Rotational constants (GHz): 0.360, 0.133, 0.118

58
CC/C(=C\C(C)(C)[C@@H]1C[C@@](CCO)(C(C)C)CO1)c1ccccc1 C22H34O2
H 2.979 -0.393 1.500
H 4.819 -1.387 0.444
H -5.180 4.024 -2.398
H -1.115 1.239 -2.138
H 3.129 0.020 -0.763
C -1.052 -0.193 1.595
C 2.890 -1.285 -2.431
H 0.922 -4.978 0.264
H 2.922 -3.650 -0.027
C 0.901 -3.933 0.573
C 2.404 -1.326 1.445
H -2.098 0.692 3.277
H -2.036 1.864 -4.339
C -1.850 3.004 1.279
H -0.474 1.358 3.020
H 0.849 0.685 1.192
C -1.741 0.572 0.483
C -3.672 2.985 -3.517
C -1.732 -1.562 1.704
C -0.530 3.722 0.997
H 2.937 -2.112 1.973
H 3.584 -0.696 -3.030
H -2.665 3.719 1.164
C 1.956 -3.183 -0.233
H -4.266 3.396 -0.209
H 3.032 -2.331 -2.704
H -0.100 -3.555 0.343
H -1.971 -0.068 -0.364
O 1.114 -3.938 1.972
H -0.409 4.588 1.645
H -1.205 -2.207 2.406
H -1.787 -2.068 0.740
C 3.162 -1.061 -0.946
C -3.766 3.063 -1.108
H 5.306 -0.999 -1.202
C 0.722 -0.938 -0.212
H -1.878 2.664 2.308
C -2.013 1.840 -2.196
H -0.663 -0.247 3.705
H -0.059 -1.632 -0.521
H 4.690 -2.602 -0.828
C -4.288 3.416 -2.347
C -2.065 1.866 0.312
C 2.080 -1.665 -0.023
H -2.753 -1.430 2.063
H 0.929 -3.044 2.285
C -2.530 2.196 -3.437
C -2.625 2.262 -1.012
H 0.784 -0.158 -0.969
H 1.877 -0.998 -2.712
O 1.148 -1.130 2.087
C 0.415 -0.324 1.161
C -1.077 0.452 2.980
H 1.729 -3.372 -1.286
H 0.315 3.052 1.160
H -4.074 3.265 -4.479
H -0.492 4.062 -0.038
C 4.572 -1.541 -0.606

CC/C(=C\C(C)(C)[C@@H]1C[C@](CCO)(C(C)C)CO1)c1ccccc1, C22H34O2

Frequencies (harmonic, cm-1): 21, 31, 42, 46, 60, 75, 87, 91, 101, 114, 145, 173, 194, 200, 205, 214, 220, 228, 237, 244, 246, 264, 276, 281, 289, 315, 328, 353, 361, 374, 394, 411, 416, 433, 441, 461, 469, 522, 555, 580, 604, 616, 626, 647, 691, 710, 748, 753, 768, 799, 819, 858, 863, 870, 887, 899, 924, 929, 930, 937, 954, 963, 975, 984, 987, 989, 994, 1003, 1013, 1017, 1019, 1046, 1048, 1057, 1061, 1093, 1098, 1105, 1114, 1127, 1130, 1154, 1172, 1175, 1191, 1193, 1200, 1218, 1223, 1237, 1258, 1260, 1272, 1280, 1303, 1309, 1314, 1319, 1332, 1345, 1352, 1354, 1368, 1383, 1387, 1396, 1397, 1399, 1404, 1410, 1412, 1425, 1426, 1460, 1476, 1481, 1487, 1489, 1492, 1497, 1504, 1504, 1506, 1508, 1513, 1519, 1521, 1528, 1529, 1533, 1534, 1621, 1648, 1684, 2996, 3009, 3026, 3029, 3032, 3032, 3035, 3035, 3037, 3044, 3046, 3047, 3061, 3079, 3097, 3100, 3105, 3105, 3106, 3109, 3112, 3112, 3115, 3115, 3121, 3145, 3149, 3165, 3175, 3179, 3188, 3195, 3206, 3855
Zero-point energy: 326.0 kcal/mol
Entropy at 298.15 K (vibrations below 60 cm^-1 counted as 60): 706.0 J/(mol K)
Rotational constants (GHz): 0.336, 0.157, 0.135

58
CC/C(=C\C(C)(C)[C@@H]1C[C@](CCO)(C(C)C)CO1)c1ccccc1 C22H34O2
H 0.437 4.122 0.596
O 2.802 -1.190 -3.779
C 1.132 -0.961 2.306
H -1.903 0.893 -3.251
C -1.284 -1.422 -1.930
C -0.201 3.321 0.971
H -4.317 -0.746 4.163
C 0.069 1.399 -1.388
H -0.574 3.616 1.952
H 2.273 -1.072 -1.500
H -2.289 0.525 3.562
C 1.138 1.699 -0.329
H 2.395 -1.550 3.968
H -2.803 -4.142 2.042
H 0.796 -1.083 -0.503
H 2.516 1.235 -2.684
H -4.583 -3.090 3.406
H 1.371 2.443 3.044
H -1.760 -0.780 -1.187
H 2.326 3.107 1.714
H 3.153 -1.722 -4.494
C 2.154 -0.055 -4.344
C -0.193 -0.287 2.058
C -0.389 0.941 1.547
H -0.716 0.773 -4.548
H 1.918 -0.471 1.742
C -2.410 -0.493 3.219
H -1.968 -0.454 -4.382
H -1.432 1.227 1.436
H -2.077 -1.920 -2.487
H 0.133 -1.368 -3.505
C 0.584 2.008 1.076
C 1.456 -0.467 -1.117
C 1.467 -1.007 3.796
C 1.748 2.240 2.041
H -0.728 -2.191 -1.397
H 2.854 0.511 -4.965
C -1.397 -1.071 2.448
C -1.292 0.195 -3.826
H 1.077 -1.985 1.929
C -3.699 -2.528 3.139
H -1.057 3.222 0.301
H -0.851 1.072 -0.905
H 1.583 0.001 4.194
H 1.744 2.563 -0.626
C -1.555 -2.401 2.043
H -0.790 -2.872 1.441
C -2.696 -3.120 2.378
H -0.160 2.275 -1.994
H 0.675 -1.501 4.359
C 0.666 0.249 -2.218
O 2.016 0.572 -0.318
H 1.326 -0.373 -4.983
H 1.191 1.714 -3.726
C -0.402 -0.632 -2.898
C -3.550 -1.212 3.560
C 1.655 0.853 -3.237
H 2.423 1.392 2.088

CC/C(=C/[C@@H]1CC[C@](OC2CCNCC2)(C(F)(F)F)N1)[C@H]1CN1, C16H26F3N3O

Frequencies (harmonic, cm-1): 13, 26, 37, 48, 56, 65, 73, 78, 85, 103, 148, 159, 184, 205, 213, 232, 241, 261, 279, 288, 316, 331, 363, 377, 392, 423, 434, 452, 481, 499, 511, 530, 544, 580, 604, 618, 639, 682, 729, 758, 773, 798, 799, 800, 838, 857, 862, 875, 888, 893, 899, 913, 925, 950, 973, 981, 982, 1001, 1012, 1017, 1027, 1054, 1060, 1081, 1091, 1096, 1103, 1112, 1130, 1134, 1151, 1159, 1164, 1184, 1191, 1200, 1202, 1221, 1233, 1237, 1250, 1255, 1264, 1277, 1286, 1301, 1318, 1329, 1339, 1345, 1353, 1358, 1367, 1368, 1380, 1382, 1390, 1397, 1408, 1412, 1419, 1440, 1453, 1466, 1482, 1488, 1488, 1490, 1497, 1500, 1507, 1507, 1513, 1516, 1714, 3018, 3026, 3029, 3034, 3039, 3048, 3051, 3065, 3070, 3074, 3081, 3090, 3098, 3099, 3102, 3117, 3120, 3120, 3129, 3131, 3138, 3150, 3223, 3494, 3497, 3530
Zero-point energy: 264.1 kcal/mol
Entropy at 298.15 K (vibrations below 60 cm^-1 counted as 60): 664.0 J/(mol K)
Rotational constants (GHz): 0.344, 0.173, 0.131

49
CC/C(=C/[C@@H]1CC[C@](OC2CCNCC2)(C(F)(F)F)N1)[C@H]1CN1 C16H26F3N3O
H -2.734 -2.692 -3.679
H 0.797 4.317 -1.770
F -0.507 -4.332 0.703
C 0.552 -3.514 0.587
H 4.088 4.921 1.752
C -0.392 -1.627 2.042
C 0.385 -0.340 2.371
H 2.458 4.947 1.088
C -2.154 -2.136 -0.316
C 0.129 -2.044 0.651
H -1.816 0.264 -1.713
H 0.159 0.573 0.441
F 1.144 -3.796 -0.575
H 0.973 1.417 -1.500
N 0.451 2.248 -1.244
H -0.220 -2.408 2.778
C 0.952 0.088 1.018
H -0.242 0.430 2.815
C 3.184 4.330 1.617
H -1.370 -1.838 -2.974
H 0.423 3.421 0.536
H 1.208 -0.555 3.051
C 2.152 0.968 1.101
H -1.868 -3.830 -1.602
C 3.481 3.049 0.840
H 3.909 3.318 -0.129
N 1.293 -1.228 0.456
C 1.120 2.885 -0.098
H 3.005 0.535 1.616
H 4.228 2.456 1.368
H -3.476 0.806 -1.572
H -2.636 -0.223 0.559
H -1.462 -1.448 1.994
C 2.248 2.215 0.621
H 2.776 4.099 2.601
C -2.969 -0.848 -0.274
F 1.401 -3.833 1.563
C 1.316 3.421 -1.463
H 2.277 3.254 -1.932
H 1.535 -1.191 -0.527
H -4.178 -1.110 -2.728
H -2.321 -2.728 0.584
O -0.763 -1.790 -0.422
C -2.844 -0.081 -1.590
C -2.519 -2.958 -1.544
N -3.192 -0.880 -2.761
H -3.547 -3.314 -1.430
C -2.413 -2.114 -2.813
H -4.018 -1.104 -0.096

CC/C(=C/OC(=O)[C@@H]1C[C@@H](C(=O)O)C[C@@H](OC)O1)c1ccccc1, C18H22O6

Frequencies (harmonic, cm-1): 10, 21, 31, 48, 51, 60, 72, 77, 85, 99, 112, 145, 147, 168, 186, 200, 239, 246, 264, 275, 281, 314, 345, 357, 385, 410, 430, 446, 470, 483, 512, 521, 554, 584, 592, 614, 626, 631, 650, 669, 713, 740, 748, 782, 800, 810, 826, 862, 864, 893, 910, 934, 948, 967, 970, 990, 1005, 1007, 1017, 1046, 1053, 1058, 1088, 1092, 1093, 1101, 1120, 1134, 1135, 1151, 1173, 1178, 1187, 1192, 1202, 1206, 1231, 1254, 1265, 1276, 1289, 1294, 1296, 1315, 1326, 1352, 1353, 1364, 1374, 1379, 1394, 1401, 1415, 1428, 1442, 1476, 1478, 1487, 1489, 1496, 1497, 1505, 1513, 1521, 1533, 1623, 1650, 1714, 1810, 1812, 2993, 3008, 3025, 3038, 3040, 3057, 3063, 3078, 3082, 3107, 3119, 3121, 3128, 3142, 3155, 3178, 3185, 3192, 3201, 3209, 3210, 3774
Zero-point energy: 238.1 kcal/mol
Entropy at 298.15 K (vibrations below 60 cm^-1 counted as 60): 678.0 J/(mol K)
Rotational constants (GHz): 0.328, 0.190, 0.141

46
CC/C(=C/OC(=O)[C@@H]1C[C@@H](C(=O)O)C[C@@H](OC)O1)c1ccccc1 C18H22O6
C -2.090 -1.107 3.459
O -1.376 -1.302 -0.214
C 0.968 -1.772 1.500
H -2.685 2.276 -4.230
C 0.651 0.225 2.801
H -3.115 -1.360 0.954
C -0.892 -0.499 -2.383
O -2.557 0.488 -0.904
O -0.731 2.776 -3.736
H -1.312 -1.364 -2.902
C 2.721 0.321 -1.378
C 0.106 -0.884 2.148
H -1.030 2.088 -1.837
H 1.363 2.613 -2.156
C -1.673 -2.290 4.329
O 3.304 1.428 -0.873
H 0.829 0.770 -0.598
H -0.002 0.925 3.304
H 0.556 -2.638 1.001
H -0.600 -2.274 4.518
C -2.102 3.123 -3.873
H 4.241 1.219 -0.778
H -1.914 -3.231 3.835
H 1.059 -1.028 -3.055
H -1.884 -0.176 3.994
C 2.871 -0.435 2.133
H 2.993 -2.238 0.972
C 1.242 0.517 -1.583
C -1.718 -0.343 -1.106
H 3.937 -0.260 2.124
O -1.086 0.594 -3.245
H -2.144 3.933 -4.595
C 0.972 1.676 -2.548
C 0.589 -0.750 -2.113
H -3.164 -1.133 3.275
C -0.518 1.815 -2.770
H 2.428 1.321 3.287
C 2.341 -1.549 1.491
H -2.509 3.461 -2.917
C 2.023 0.451 2.789
C -2.042 -1.254 1.009
H 1.440 1.479 -3.514
H 0.717 -1.576 -1.418
C -1.362 -1.090 2.143
O 3.342 -0.679 -1.629
H -2.187 -2.266 5.288

CC/C(=C\OC(=O)[C@@H]1C[C@@H](C(=O)O)C[C@@H](OC)O1)c1ccccc1, C18H22O6

Frequencies (harmonic, cm-1): 11, 22, 29, 34, 40, 58, 63, 72, 82, 88, 105, 125, 160, 194, 206, 209, 229, 239, 255, 285, 318, 319, 329, 349, 378, 411, 422, 429, 465, 493, 523, 544, 563, 593, 616, 621, 631, 659, 673, 708, 722, 736, 754, 776, 792, 820, 851, 858, 871, 879, 911, 931, 935, 955, 982, 988, 989, 1005, 1017, 1030, 1047, 1053, 1078, 1088, 1094, 1099, 1106, 1126, 1132, 1152, 1173, 1176, 1184, 1188, 1203, 1211, 1219, 1240, 1262, 1282, 1290, 1307, 1326, 1335, 1343, 1346, 1355, 1381, 1382, 1388, 1395, 1405, 1412, 1413, 1416, 1475, 1478, 1481, 1488, 1498, 1499, 1504, 1515, 1519, 1534, 1623, 1650, 1711, 1816, 1832, 3021, 3038, 3041, 3043, 3051, 3052, 3058, 3074, 3091, 3103, 3118, 3124, 3132, 3132, 3153, 3179, 3183, 3193, 3199, 3209, 3235, 3766
Zero-point energy: 238.4 kcal/mol
Entropy at 298.15 K (vibrations below 60 cm^-1 counted as 60): 681.6 J/(mol K)
Rotational constants (GHz): 0.545, 0.097, 0.090

46
CC/C(=C\OC(=O)[C@@H]1C[C@@H](C(=O)O)C[C@@H](OC)O1)c1ccccc1 C18H22O6
C 1.185 -0.402 0.786
H 4.155 -2.998 -2.583
O 0.157 -5.134 -2.313
H 3.426 -4.113 0.688
C -1.214 3.702 0.646
C -1.615 4.736 -0.205
C 4.008 -2.933 -1.510
C -1.019 3.998 1.999
H 1.520 -5.574 -0.151
H -1.573 0.853 -1.298
H -1.037 5.495 3.530
H -0.857 -1.997 -0.163
O 0.222 0.322 0.157
H -4.047 1.186 -1.044
H 1.436 -1.607 -0.935
C 2.555 -3.724 0.154
C 1.345 -4.618 0.337
O 2.818 -3.648 -1.217
C 1.261 -1.764 0.134
H -2.096 6.814 -0.402
C 0.045 -4.089 -1.731
C -1.966 1.783 -0.893
H -0.255 -2.591 1.389
C -1.192 5.290 2.480
H -1.774 4.537 -1.256
H -0.748 3.203 2.681
H -3.298 0.816 0.512
H -3.753 2.474 0.126
O 2.351 -2.445 0.719
C 0.083 -3.956 -0.221
H -1.721 7.315 1.994
C -1.005 2.332 0.125
H -2.048 2.480 -1.729
C -0.044 -2.533 0.319
H 0.731 1.964 1.332
C -1.580 6.311 1.620
C -1.793 6.028 0.276
H 1.215 -4.787 1.406
O -0.189 -2.926 -2.375
C -3.351 1.551 -0.291
O 1.843 -0.009 1.704
H -0.206 -3.146 -3.315
C 0.014 1.614 0.607
H -0.778 -4.539 0.114
H 3.929 -1.888 -1.209
H 4.861 -3.384 -0.996